Enthalpies of isomers, computed (isolated molecules, 298.15 K)

C6H14N2 (±0.008 eV):

| isomer | relative enthalpy (eV) |
| --- | --- |
| CCC/C=N\CCN | 0.132 |
| CCC/C=N/CCN | 0.000 |

C9H16O2S (±0.01 eV):

| isomer | relative enthalpy (eV) |
| --- | --- |
| C=C(/C=C\C(C)(C)C)S(C)(=O)=O | 0.241 |
| C=C(/C=C/C(C)(C)C)S(C)(=O)=O | 0.000 |

C4H7NO2S (±0.008 eV):

| isomer | relative enthalpy (eV) |
| --- | --- |
| CC(=O)/N=C/[S@@](C)=O | 0.075 |
| CC(=O)/N=C\[S@@](C)=O | 0.000 |

C12H12O2 (±0.01 eV):

| isomer | relative enthalpy (eV) |
| --- | --- |
| C=C(/C=C\C(=O)OC)c1ccccc1 | 0.172 |
| C=C(/C=C/C(=O)OC)c1ccccc1 | 0.000 |

C13H31FN6OSi (±0.014 eV):

| isomer | relative enthalpy (eV) |
| --- | --- |
| C[Si@@](CN)(CNN)[C@@]12CNCO[C@@H]1CC[C@@H](NN)CC[C@@H]2F | 0.291 |
| C[Si@@](CN)(CNN)[C@]12CNCO[C@@H]1CC[C@@H](NN)CC[C@H]2F | 0.230 |
| C[Si@@](CN)(CNN)[C@@]12CNCO[C@@H]1CC[C@@H](NN)CC[C@H]2F | 0.164 |
| C[Si@@](CN)(CNN)[C@@]12CNCO[C@H]1CC[C@@H](NN)CC[C@H]2F | 0.000 |

C8H15N (±0.008 eV):

| isomer | relative enthalpy (eV) |
| --- | --- |
| C=C[C@@H]1N[C@@H]1C(C)(C)C | 0.096 |
| C=C[C@@H]1N[C@H]1C(C)(C)C | 0.000 |

C7H13NO2 (±0.009 eV):

| isomer | relative enthalpy (eV) |
| --- | --- |
| CC(C)(C)/C=N\C(=O)CO | 0.139 |
| CC(C)(C)/C=N/C(=O)CO | 0.000 |

C3H5NO2 (±0.007 eV):

| isomer | relative enthalpy (eV) |
| --- | --- |
| O/N=C\[C@@H]1CO1 | 0.038 |
| O/N=C/[C@@H]1CO1 | 0.000 |